Enthalpies of homolysis (calculated, isolated molecules, 298.15 K, ±0.02 eV)

CCCSC(=O)CC(=O)O:

{"bond": "C-C", "radicals_formed": "CCCS[C]=O + [CH2]C(=O)O", "enthalpy_of_homolysis_ev": 3.314}
{"bond": "C-S", "radicals_formed": "CCC[S] + O=[C]CC(=O)O", "enthalpy_of_homolysis_ev": 3.332}
{"bond": "C-S", "radicals_formed": "[CH2]CC + O=C(O)CC(=O)[S]", "enthalpy_of_homolysis_ev": 3.471}
{"bond": "C-C", "radicals_formed": "ethyl radical, [CH2]C + [CH2]SC(=O)CC(=O)O", "enthalpy_of_homolysis_ev": 3.676}
{"bond": "C-C", "radicals_formed": "[CH2]C(=O)SCCC + O=[C]O", "enthalpy_of_homolysis_ev": 3.699}
{"bond": "C-C", "radicals_formed": "methyl radical, [CH3] + [CH2]CSC(=O)CC(=O)O", "enthalpy_of_homolysis_ev": 3.880}
{"bond": "C-H", "radicals_formed": "CCCSC(=O)[CH]C(=O)O + hydrogen atom, [H]", "enthalpy_of_homolysis_ev": 3.970}
{"bond": "C-H", "radicals_formed": "CC[CH]SC(=O)CC(=O)O + hydrogen atom, [H]", "enthalpy_of_homolysis_ev": 4.181}
{"bond": "C-H", "radicals_formed": "C[CH]CSC(=O)CC(=O)O + hydrogen atom, [H]", "enthalpy_of_homolysis_ev": 4.246}
{"bond": "C-H", "radicals_formed": "[CH2]CCSC(=O)CC(=O)O + hydrogen atom, [H]", "enthalpy_of_homolysis_ev": 4.420}
{"bond": "C-O", "radicals_formed": "CCCSC(=O)C[C]=O + hydroxyl radical, [OH]", "enthalpy_of_homolysis_ev": 4.789}
{"bond": "O-H", "radicals_formed": "CCCSC(=O)CC([O])=O + hydrogen atom, [H]", "enthalpy_of_homolysis_ev": 4.812}

CCCSC(=O)CS:

{"bond": "C-S", "radicals_formed": "[CH2]C(=O)SCCC + sulfanyl radical, [SH]", "enthalpy_of_homolysis_ev": 2.969}
{"bond": "C-C", "radicals_formed": "CCCS[C]=O + [CH2]S", "enthalpy_of_homolysis_ev": 3.261}
{"bond": "C-S", "radicals_formed": "[CH2]CC + O=C([S])CS", "enthalpy_of_homolysis_ev": 3.264}
{"bond": "C-S", "radicals_formed": "CCC[S] + O=[C]CS", "enthalpy_of_homolysis_ev": 3.291}
{"bond": "C-H", "radicals_formed": "CCCSC(=O)[CH]S + hydrogen atom, [H]", "enthalpy_of_homolysis_ev": 3.594}
{"bond": "C-C", "radicals_formed": "ethyl radical, [CH2]C + [CH2]SC(=O)CS", "enthalpy_of_homolysis_ev": 3.649}
{"bond": "S-H", "radicals_formed": "CCCSC(=O)C[S] + hydrogen atom, [H]", "enthalpy_of_homolysis_ev": 3.809}
{"bond": "C-C", "radicals_formed": "methyl radical, [CH3] + [CH2]CSC(=O)CS", "enthalpy_of_homolysis_ev": 3.873}
{"bond": "C-H", "radicals_formed": "CC[CH]SC(=O)CS + hydrogen atom, [H]", "enthalpy_of_homolysis_ev": 4.138}
{"bond": "C-H", "radicals_formed": "C[CH]CSC(=O)CS + hydrogen atom, [H]", "enthalpy_of_homolysis_ev": 4.245}
{"bond": "C-H", "radicals_formed": "[CH2]CCSC(=O)CS + hydrogen atom, [H]", "enthalpy_of_homolysis_ev": 4.416}

CCSC(=O)CCc1ccccc1:

{"bond": "C-C", "radicals_formed": "[CH2]C(=O)SCC + benzyl radical, [CH2]c1ccccc1", "enthalpy_of_homolysis_ev": 3.195}
{"bond": "C-S", "radicals_formed": "CC[S] + O=[C]CCc1ccccc1", "enthalpy_of_homolysis_ev": 3.328}
{"bond": "C-S", "radicals_formed": "ethyl radical, [CH2]C + O=C([S])CCc1ccccc1", "enthalpy_of_homolysis_ev": 3.392}
{"bond": "C-C", "radicals_formed": "CCS[C]=O + [CH2]Cc1ccccc1", "enthalpy_of_homolysis_ev": 3.649}
{"bond": "C-C", "radicals_formed": "methyl radical, [CH3] + [CH2]SC(=O)CCc1ccccc1", "enthalpy_of_homolysis_ev": 3.679}
{"bond": "C-H", "radicals_formed": "CCSC(=O)C[CH]c1ccccc1 + hydrogen atom, [H]", "enthalpy_of_homolysis_ev": 3.857}
{"bond": "C-H", "radicals_formed": "CCSC(=O)[CH]Cc1ccccc1 + hydrogen atom, [H]", "enthalpy_of_homolysis_ev": 4.038}
{"bond": "C-H", "radicals_formed": "C[CH]SC(=O)CCc1ccccc1 + hydrogen atom, [H]", "enthalpy_of_homolysis_ev": 4.127}
{"bond": "C-H", "radicals_formed": "[CH2]CSC(=O)CCc1ccccc1 + hydrogen atom, [H]", "enthalpy_of_homolysis_ev": 4.384}
{"bond": "C-C", "radicals_formed": "[CH2]CC(=O)SCC + phenyl radical, [c]1ccccc1", "enthalpy_of_homolysis_ev": 4.506}
{"bond": "C-H", "radicals_formed": "CCSC(=O)CCc1[c]cccc1 + hydrogen atom, [H]", "enthalpy_of_homolysis_ev": 4.873}
{"bond": "C-H", "radicals_formed": "CCSC(=O)CCc1c[c]ccc1 + hydrogen atom, [H]", "enthalpy_of_homolysis_ev": 4.879}
{"bond": "C-H", "radicals_formed": "CCSC(=O)CCc1cc[c]cc1 + hydrogen atom, [H]", "enthalpy_of_homolysis_ev": 4.894}